Computed geometry and vibrations (gas phase, Å, at the energy minimum):

N#C[C@@]1(Cl)C[C@@H](S(=O)(=O)C/C=N/[C@@H]2Cc3n[nH]nc3N2)N1, C10H12ClN7O2S

33
N#C[C@@]1(Cl)C[C@@H](S(=O)(=O)C/C=N/[C@@H]2Cc3n[nH]nc3N2)N1
N -5.060 3.084 1.032
C -4.445 2.192 0.630
C -3.666 1.081 0.085
Cl -4.180 -0.413 0.968
C -3.650 0.843 -1.441
C -2.140 0.605 -1.242
S -1.067 1.461 -2.405
O -0.663 0.501 -3.391
O -1.691 2.689 -2.794
C 0.340 1.867 -1.383
C 0.990 0.627 -0.852
N 0.574 0.124 0.237
C 1.194 -1.086 0.742
C 1.814 -0.805 2.153
C 3.029 -1.663 2.091
N 4.019 -2.093 2.859
N 4.758 -2.788 1.994
N 4.328 -2.846 0.719
C 3.228 -2.120 0.797
N 2.273 -1.653 -0.104
N -2.239 1.270 0.052
H -3.845 1.758 -1.994
H -4.246 0.013 -1.798
H -1.834 -0.440 -1.224
H 0.994 2.426 -2.051
H -0.031 2.510 -0.589
H 1.791 0.172 -1.432
H 0.385 -1.814 0.849
H 1.113 -1.052 2.946
H 2.066 0.253 2.233
H 5.573 -3.292 2.289
H 1.952 -2.327 -0.783
H -1.664 0.918 0.809

Vibrational wavenumbers, cm⁻¹: 20, 22, 31, 46, 58, 65, 102, 126, 154, 182, 185, 199, 235, 243, 258, 287, 312, 330, 355, 370, 391, 404, 451, 482, 507, 517, 531, 552, 570, 582, 642, 648, 679, 702, 742, 745, 766, 780, 799, 834, 855, 906, 938, 976, 978, 983, 1024, 1035, 1050, 1062, 1072, 1098, 1102, 1148, 1149, 1161, 1175, 1185, 1202, 1205, 1229, 1260, 1264, 1280, 1281, 1308, 1315, 1362, 1370, 1377, 1384, 1392, 1449, 1456, 1477, 1477, 1500, 1573, 1627, 1705, 2295, 3032, 3066, 3084, 3095, 3110, 3119, 3129, 3158, 3198, 3534, 3573, 3699
Zero-point energy: 636 kJ/mol
Entropy at 298.15 K (vibrations below 60 cm^-1 counted as 60): 602.4 J/(mol K)
Rotational constants (GHz): 0.454, 0.128, 0.109

N#C[C@@]1(Cl)C[C@@H](S(=O)(=O)C/C=N/[C@H]2Cc3n[nH]nc3N2)N1, C10H12ClN7O2S

33
N#C[C@@]1(Cl)C[C@@H](S(=O)(=O)C/C=N/[C@H]2Cc3n[nH]nc3N2)N1
N -1.509 1.545 -1.283
C -1.092 0.845 -2.103
C -0.546 -0.132 -3.055
Cl -1.939 -0.768 -3.982
C 0.660 0.326 -3.909
C 1.510 -0.580 -2.992
S 2.521 0.421 -1.864
O 3.861 0.369 -2.368
O 1.866 1.682 -1.653
C 2.463 -0.464 -0.307
C 1.259 -0.065 0.493
N 0.248 -0.830 0.532
C -0.927 -0.408 1.274
C -1.142 -1.340 2.513
C -1.688 -0.356 3.490
N -2.232 -0.307 4.696
N -2.375 1.006 4.881
N -1.971 1.819 3.884
C -1.528 0.936 3.008
N -0.888 0.983 1.774
N 0.281 -1.152 -2.457
H 0.590 -0.046 -4.924
H 0.880 1.388 -3.882
H 2.198 -1.292 -3.444
H 3.392 -0.171 0.182
H 2.487 -1.533 -0.519
H 1.276 0.903 0.987
H -1.768 -0.527 0.587
H -0.184 -1.746 2.838
H -1.803 -2.169 2.274
H -2.831 1.372 5.694
H -1.244 1.651 1.101
H 0.176 -1.362 -1.467

Vibrational wavenumbers, cm⁻¹: 26, 41, 56, 66, 76, 89, 114, 120, 158, 193, 206, 225, 235, 237, 264, 273, 312, 321, 362, 374, 377, 420, 446, 479, 506, 518, 526, 560, 576, 583, 646, 670, 677, 709, 720, 745, 773, 803, 827, 834, 875, 900, 917, 954, 976, 984, 1027, 1036, 1050, 1060, 1082, 1100, 1105, 1146, 1147, 1160, 1174, 1183, 1194, 1206, 1229, 1256, 1266, 1274, 1280, 1293, 1318, 1359, 1382, 1389, 1392, 1448, 1454, 1468, 1472, 1478, 1500, 1572, 1628, 1710, 2286, 3042, 3063, 3068, 3102, 3120, 3125, 3130, 3138, 3194, 3430, 3544, 3701
Zero-point energy: 637 kJ/mol
Entropy at 298.15 K (vibrations below 60 cm^-1 counted as 60): 592.8 J/(mol K)
Rotational constants (GHz): 0.456, 0.155, 0.131

N#C[C@@]1(Cl)C[C@@H](S(=O)(=O)C/C=N\[C@@H]2Cc3n[nH]nc3N2)N1, C10H12ClN7O2S

33
N#C[C@@]1(Cl)C[C@@H](S(=O)(=O)C/C=N\[C@@H]2Cc3n[nH]nc3N2)N1
N -0.907 3.756 2.187
C -1.692 2.988 1.825
C -2.636 1.979 1.347
Cl -4.248 2.766 1.189
C -2.280 1.169 0.079
C -2.735 -0.056 0.894
S -1.683 -1.499 0.915
O -2.224 -2.415 1.874
O -1.532 -1.900 -0.457
C -0.124 -0.893 1.531
C 0.918 -1.985 1.410
N 1.707 -2.257 0.458
C 1.810 -1.599 -0.812
C 3.266 -1.060 -0.998
C 3.010 0.072 -1.931
N 3.655 0.945 -2.691
N 2.661 1.709 -3.143
N 1.411 1.398 -2.744
C 1.652 0.357 -1.967
N 0.898 -0.452 -1.123
N -2.657 0.751 2.111
H -2.861 1.410 -0.803
H -1.216 1.185 -0.147
H -3.721 -0.443 0.627
H -0.293 -0.641 2.575
H 0.151 -0.020 0.950
H 0.991 -2.630 2.282
H 1.640 -2.386 -1.552
H 3.651 -0.714 -0.038
H 3.923 -1.840 -1.371
H 2.824 2.431 -3.818
H 0.008 -0.772 -1.482
H -3.367 0.648 2.822

Vibrational wavenumbers, cm⁻¹: 9, 30, 36, 45, 64, 84, 120, 130, 141, 154, 181, 200, 245, 254, 295, 308, 320, 354, 368, 387, 389, 426, 441, 480, 496, 503, 530, 540, 572, 592, 654, 669, 677, 704, 716, 748, 768, 789, 817, 828, 882, 903, 934, 947, 979, 981, 1001, 1021, 1044, 1052, 1053, 1077, 1093, 1135, 1146, 1158, 1168, 1180, 1199, 1204, 1231, 1258, 1264, 1275, 1280, 1308, 1322, 1370, 1384, 1386, 1388, 1433, 1438, 1454, 1473, 1486, 1498, 1570, 1625, 1728, 2294, 3031, 3061, 3066, 3101, 3108, 3126, 3139, 3183, 3192, 3542, 3566, 3698
Zero-point energy: 637 kJ/mol
Entropy at 298.15 K (vibrations below 60 cm^-1 counted as 60): 595.8 J/(mol K)
Rotational constants (GHz): 0.373, 0.177, 0.137